Enthalpies of isomers, computed (isolated molecules, 298.15 K, ±0.2 kcal/mol)

C7H13NO3

isomer	relative enthalpy (kcal/mol)
CC(=O)O[C@H]1C[C@H](CN)CO1	0.0
CC(=O)O[C@H]1C[C@@H](CN)CO1	0.5

C10H13NS

isomer	relative enthalpy (kcal/mol)
CS[C@H]1CC[C@H]1c1ccncc1	1.0
CS[C@H]1CC[C@@H]1c1ccncc1	0.0